Bond lengths and angles, calculated (isolated molecules, atoms numbered as in the SMILES, hydrogens last)

**FC(F)(F)O[C@@]1(O[C@H]2CCCC[C@@H](Br)S2)CO[C@H](Br)C1**

bond: length (Å)
F1-C2: 1.333
C2-F3: 1.335
C2-F4: 1.324
C2-O5: 1.346
O5-C6: 1.448
C6-O7: 1.382
O7-C8: 1.419
C8-C9: 1.524
C9-C10: 1.530
C10-C11: 1.528
C11-C12: 1.528
C12-C13: 1.524
C13-Br14: 1.981
C13-S15: 1.788
C6-C16: 1.523
C16-O17: 1.417
O17-C18: 1.386
C18-Br19: 1.985
C18-C20: 1.534
C20-C6: 1.531
S15-C8: 1.820
C8-H21: 1.092
C9-H22: 1.092
C9-H23: 1.089
C10-H24: 1.090
C10-H25: 1.092
C11-H26: 1.089
C11-H27: 1.090
C12-H28: 1.090
C12-H29: 1.094
C13-H30: 1.087
C16-H31: 1.084
C16-H32: 1.093
C18-H33: 1.082
C20-H34: 1.087
C20-H35: 1.084

angle: value (degrees)
F1-C2-F3: 107.0
F1-C2-F4: 107.8
F1-C2-O5: 112.3
F3-C2-F4: 108.2
F3-C2-O5: 113.5
F4-C2-O5: 107.7
C2-O5-C6: 120.5
O5-C6-O7: 110.6
O5-C6-C16: 113.5
O5-C6-C20: 104.6
O7-C6-C16: 108.7
O7-C6-C20: 117.9
C16-C6-C20: 101.5
C6-O7-C8: 117.8

**FC(F)(F)O[C@@]1(OCCl)CCC[C@@H](Cl)C1**

bond: length (Å)
F1-C2: 1.334
C2-F3: 1.335
C2-F4: 1.324
C2-O5: 1.345
O5-C6: 1.445
C6-O7: 1.411
O7-C8: 1.387
C8-Cl9: 1.800
C6-C10: 1.518
C10-C11: 1.526
C11-C12: 1.526
C12-C13: 1.516
C13-Cl14: 1.791
C13-C15: 1.519
C15-C6: 1.523
C8-H16: 1.085
C8-H17: 1.083
C10-H18: 1.090
C10-H19: 1.088
C11-H20: 1.091
C11-H21: 1.089
C12-H22: 1.093
C12-H23: 1.089
C13-H24: 1.087
C15-H25: 1.090
C15-H26: 1.089

angle: value (degrees)
F1-C2-F3: 107.0
F1-C2-F4: 108.2
F1-C2-O5: 113.5
F3-C2-F4: 107.7
F3-C2-O5: 112.7
F4-C2-O5: 107.4
C2-O5-C6: 121.2
O5-C6-O7: 109.6
O5-C6-C10: 113.6
O5-C6-C15: 103.0
O7-C6-C10: 105.7
O7-C6-C15: 113.4
C10-C6-C15: 111.7
C6-O7-C8: 117.7

**FC(F)(F)O[C@@]1(OCCl)CCC[C@H](Cl)C1**

bond: length (Å)
F1-C2: 1.337
C2-F3: 1.324
C2-F4: 1.332
C2-O5: 1.345
O5-C6: 1.453
C6-O7: 1.404
O7-C8: 1.386
C8-Cl9: 1.798
C6-C10: 1.520
C10-C11: 1.524
C11-C12: 1.525
C12-C13: 1.516
C13-Cl14: 1.792
C13-C15: 1.519
C15-C6: 1.522
C8-H16: 1.082
C8-H17: 1.086
C10-H18: 1.089
C10-H19: 1.090
C11-H20: 1.091
C11-H21: 1.089
C12-H22: 1.093
C12-H23: 1.089
C13-H24: 1.087
C15-H25: 1.087
C15-H26: 1.090

angle: value (degrees)
F1-C2-F3: 107.6
F1-C2-F4: 106.9
F1-C2-O5: 113.0
F3-C2-F4: 108.2
F3-C2-O5: 107.3
F4-C2-O5: 113.7
C2-O5-C6: 122.0
O5-C6-O7: 109.9
O5-C6-C10: 103.3
O5-C6-C15: 113.5
O7-C6-C10: 113.8
O7-C6-C15: 105.0
C10-C6-C15: 111.6
C6-O7-C8: 117.4